# Bond strengths, computed (isolated molecules, 298.15 K, some bonds left out, from a machine-learned potential, ±0.02 eV)

## FN=CC=CC1CCC1

bond	radicals formed	bond dissociation enthalpy (eV)
C-H	FN=C[C]=CC1CCC1 + hydrogen atom, [H]	4.887
C-H	FN=CC=[C]C1CCC1 + hydrogen atom, [H]	4.732
C-C	[CH]=CC=NF + [CH]1CCC1	4.534
C-H	FN=CC=CC1[CH]CC1 + hydrogen atom, [H]	4.368
C-H	FN=CC=CC1C[CH]C1 + hydrogen atom, [H]	4.356
C-H	FN=CC=C[C]1CCC1 + hydrogen atom, [H]	3.546
F-N	fluorine atom, [F] + [N]=CC=CC1CCC1	2.985

## C=CC(SC=CP(C)C)C(N)=O

bond	radicals formed	bond dissociation enthalpy (eV)
N-H	C=CC(SC=CP(C)C)C([NH])=O + hydrogen atom, [H]	4.913
C-H	[CH]=CC(SC=CP(C)C)C(N)=O + hydrogen atom, [H]	4.849
C-H	C=[C]C(SC=CP(C)C)C(N)=O + hydrogen atom, [H]	4.725
C-H	C=CC(S[C]=CP(C)C)C(N)=O + hydrogen atom, [H]	4.446
C-H	C=CC(SC=[C]P(C)C)C(N)=O + hydrogen atom, [H]	4.436
C-N	C=CC([C]=O)SC=CP(C)C + amino radical, [NH2]	4.365
C-H	[CH2]P(C)C=CSC(C=C)C(N)=O + hydrogen atom, [H]	4.256
C-C	vinyl radical, [CH]=C + CP(C)C=CS[CH]C(N)=O	3.859
C-S	C=CC([S])C(N)=O + [CH]=CP(C)C	3.754
C-P	[CH]=CSC(C=C)C(N)=O + C[P]C	3.753
C-H	C=C[C](SC=CP(C)C)C(N)=O + hydrogen atom, [H]	3.414
C-P	C=CC(SC=C[P]C)C(N)=O + methyl radical, [CH3]	3.020
C-C	C=C[CH]SC=CP(C)C + N[C]=O	2.963
C-S	C=C[CH]C(N)=O + CP(C)C=C[S]	2.102